Calculated geometry (isolated molecules, Å, at the energy minimum)

20
C7H11NO
H -0.381 -0.844 -0.906
C -2.273 0.453 0.514
H 1.508 -1.108 -2.411
C -2.142 -0.312 1.761
C 1.489 -0.317 -1.659
H -3.285 0.625 0.161
H -3.027 -0.659 2.278
C 2.402 -0.698 -0.525
H -1.379 2.447 0.410
H 1.883 0.575 -2.153
O -1.910 -0.939 0.497
C -1.244 1.425 0.087
H 2.723 -1.126 1.509
H 3.439 -0.871 -0.795
H -1.255 -0.163 2.363
H 0.991 -0.676 1.039
C 2.018 -0.840 0.742
H 0.512 1.940 -0.925
N 0.115 -0.057 -1.297
C -0.184 1.144 -0.690
SMILES: C=CCN/C=C\[C@@H]1CO1

19
C7H10N2
H 0.885 1.724 -0.903
H 3.464 0.391 1.102
H -0.970 -0.717 1.164
N 3.441 2.854 -0.829
C 0.657 0.749 -0.490
C 3.295 1.781 -0.425
H -0.592 -1.653 -0.282
N -0.667 0.380 -0.622
H 3.700 -0.251 -0.508
H -4.581 -1.140 0.543
H -3.269 -0.858 1.813
H -2.894 -1.113 -1.219
C -1.151 -0.789 0.084
H 1.427 -0.968 0.470
C 1.634 0.004 0.046
C -3.536 -0.992 0.773
H -1.311 1.154 -0.619
C 3.079 0.426 0.082
C -2.609 -0.983 -0.181
SMILES: C=CCN/C=C/CC#N

21
C7H11NO2
C -0.036 0.638 -1.682
H 0.955 0.850 -1.263
O 1.185 0.659 3.176
H -0.958 0.647 -3.680
C -0.750 -0.610 2.466
C -0.603 -1.005 0.029
H 2.047 1.173 -3.372
C 1.093 1.043 -3.866
H -0.111 -1.417 -1.878
H 1.071 1.145 -4.941
H -0.830 -1.696 2.527
H 0.939 -0.414 5.154
H -0.797 -2.056 0.210
H -0.314 0.893 0.911
O 0.236 -0.781 4.604
C -0.011 0.779 -3.170
C 0.337 -0.161 3.407
C -0.531 -0.154 1.060
H -0.730 1.367 -1.256
N -0.510 -0.683 -1.317
H -1.682 -0.217 2.884
SMILES: C=CCN/C=C/CC(=O)O

21
C7H11NO2
H -3.716 0.024 -0.680
H -0.091 -1.134 -0.294
H -2.016 -1.554 -1.685
C -2.310 0.431 0.817
C 2.393 -0.199 0.073
H 2.018 1.867 -0.695
H 2.347 -1.120 -0.512
H -1.837 0.045 -2.353
N -0.325 -0.531 -1.070
O 2.424 0.154 2.424
C 0.357 0.667 -1.096
H 1.940 -0.067 3.231
H -0.157 1.469 -1.612
O 0.859 -1.224 1.617
H -3.045 0.798 1.518
C -1.724 -0.532 -1.432
C 1.586 0.884 -0.598
C -2.670 0.005 -0.391
H 3.430 0.105 0.180
H -1.277 0.415 1.136
C 1.811 -0.503 1.424
SMILES: C=CCN/C=C\CC(=O)O

22
C7H13NO
H 2.672 1.202 2.167
H -2.620 0.189 -1.734
H 4.942 1.194 1.273
C 4.124 0.757 0.720
C -0.870 -0.447 -0.694
C 2.884 0.750 1.204
C -2.207 -0.728 -1.309
H 2.049 -0.315 -0.450
H 1.075 2.050 -0.027
H -1.079 1.642 -0.692
H 1.272 -0.635 1.099
C -0.457 0.799 -0.414
H -0.255 -1.298 -0.427
H -4.159 -1.469 -0.749
H -2.110 -1.454 -2.120
O -3.439 -0.344 0.756
H -2.819 -2.218 0.125
H 4.351 0.315 -0.241
H -2.579 -0.028 1.051
C -3.195 -1.274 -0.284
C 1.718 0.152 0.486
N 0.701 1.160 0.258
SMILES: C=CCN/C=C/CCO

22
C7H13NO
H 1.163 3.511 0.218
N -0.033 -0.579 -0.924
H 1.960 -0.155 1.765
C 0.815 -0.774 0.154
H -0.231 -2.559 -1.463
H -3.200 -1.679 1.244
H -2.652 -2.838 -0.811
C -0.867 -1.676 -1.359
C 0.738 1.573 1.074
H -0.315 1.630 0.782
C -2.035 -2.013 -0.472
H 2.587 2.488 0.442
H 1.196 -1.786 0.223
C 1.219 0.152 1.040
C -2.343 -1.382 0.659
H -0.460 0.333 -0.977
H 1.704 1.209 -1.296
C 1.532 2.489 0.150
O 1.390 2.115 -1.210
H -1.741 -0.566 1.033
H -1.233 -1.451 -2.363
H 0.807 1.960 2.092
SMILES: C=CCN/C=C\CCO